Vibrations (calculated, gas phase, harmonic)

**CC(C)(C)c1cc(C(F)F)no1, C8H11F2NO**

Vibrational wavenumbers, cm⁻¹: 30, 52, 94, 118, 166, 214, 226, 275, 288, 311, 324, 341, 396, 401, 480, 489, 571, 614, 713, 741, 800, 820, 846, 953, 961, 967, 971, 1000, 1013, 1054, 1058, 1101, 1115, 1150, 1229, 1250, 1267, 1323, 1380, 1385, 1402, 1404, 1432, 1486, 1491, 1495, 1498, 1510, 1511, 1520, 1550, 1641, 3035, 3036, 3039, 3113, 3115, 3116, 3120, 3127, 3129, 3130, 3291
Zero-point energy: 483 kJ/mol
Entropy at 298.15 K (vibrations below 60 cm^-1 counted as 60): 451.6 J/(mol K)
Rotational constants (GHz): 2.044, 0.477, 0.456

**CC(C)(C)c1cc(C2CCC2)no1, C11H17NO**

Vibrational wavenumbers, cm⁻¹: 29, 56, 84, 88, 160, 168, 226, 231, 275, 287, 312, 317, 340, 382, 401, 464, 474, 554, 604, 696, 719, 733, 793, 810, 840, 875, 920, 938, 939, 952, 955, 961, 969, 998, 1003, 1035, 1044, 1053, 1057, 1126, 1138, 1207, 1234, 1246, 1249, 1257, 1261, 1266, 1273, 1287, 1327, 1350, 1400, 1402, 1430, 1468, 1485, 1485, 1492, 1495, 1496, 1509, 1510, 1512, 1521, 1544, 1641, 3033, 3034, 3038, 3060, 3063, 3072, 3089, 3110, 3112, 3114, 3116, 3121, 3126, 3126, 3130, 3139, 3274
Zero-point energy: 689 kJ/mol
Entropy at 298.15 K (vibrations below 60 cm^-1 counted as 60): 473.0 J/(mol K)
Rotational constants (GHz): 1.904, 0.396, 0.373

**CC(C)(C)c1cc(CC#N)no1, C9H12N2O**

Vibrational wavenumbers, cm⁻¹: 26, 48, 82, 124, 170, 224, 258, 275, 288, 291, 321, 350, 353, 358, 435, 480, 486, 584, 655, 728, 764, 813, 845, 935, 945, 953, 962, 963, 970, 1002, 1028, 1053, 1058, 1123, 1224, 1234, 1249, 1266, 1322, 1332, 1402, 1404, 1432, 1464, 1471, 1486, 1495, 1496, 1510, 1510, 1516, 1542, 1640, 2303, 3035, 3036, 3039, 3066, 3113, 3115, 3116, 3119, 3123, 3127, 3130, 3279
Zero-point energy: 518 kJ/mol
Entropy at 298.15 K (vibrations below 60 cm^-1 counted as 60): 454.6 J/(mol K)
Rotational constants (GHz): 1.948, 0.513, 0.456

**CC(C)(C)c1cc(CO)on1, C8H13NO2**

Vibrational wavenumbers, cm⁻¹: 32, 69, 102, 129, 209, 225, 244, 280, 283, 311, 317, 342, 353, 440, 457, 481, 583, 632, 729, 740, 816, 845, 928, 952, 960, 967, 992, 996, 1024, 1051, 1054, 1097, 1127, 1213, 1236, 1250, 1259, 1292, 1388, 1400, 1404, 1421, 1431, 1455, 1484, 1491, 1491, 1507, 1508, 1509, 1514, 1538, 1653, 3031, 3033, 3039, 3042, 3104, 3108, 3112, 3114, 3116, 3120, 3132, 3280, 3835
Zero-point energy: 534 kJ/mol
Entropy at 298.15 K (vibrations below 60 cm^-1 counted as 60): 442.3 J/(mol K)
Rotational constants (GHz): 2.303, 0.625, 0.555

**CC(C)(C)c1cc(Cl)no1, C7H10ClNO**

Vibrational wavenumbers, cm⁻¹: 42, 108, 148, 222, 246, 266, 276, 288, 318, 349, 359, 439, 479, 500, 620, 655, 729, 803, 842, 947, 953, 961, 970, 990, 1001, 1053, 1057, 1101, 1210, 1250, 1262, 1318, 1395, 1402, 1407, 1432, 1486, 1487, 1495, 1496, 1510, 1511, 1530, 1631, 3035, 3037, 3040, 3113, 3115, 3116, 3120, 3127, 3131, 3297
Zero-point energy: 423 kJ/mol
Entropy at 298.15 K (vibrations below 60 cm^-1 counted as 60): 412.4 J/(mol K)
Rotational constants (GHz): 2.802, 0.603, 0.556